Geometry and vibrations of C=C[C@@H](C[C@H](C=C)N(C)C)c1ccc(C)cc1, C16H23N (calculated, isolated molecules, Å, at the energy minimum)

40
C=C[C@@H](C[C@H](C=C)N(C)C)c1ccc(C)cc1
C -2.893 1.062 2.389
C -1.999 1.697 1.632
C -1.082 1.086 0.605
C 0.357 1.567 0.840
C 1.332 1.095 -0.238
C 2.720 1.596 0.056
C 3.787 0.807 0.172
N 0.842 1.436 -1.581
C 1.546 0.694 -2.610
C 0.861 2.858 -1.878
C -1.153 -0.419 0.527
C -1.593 -1.046 -0.634
C -1.635 -2.436 -0.728
C -1.235 -3.238 0.336
C -1.292 -4.737 0.251
C -0.786 -2.608 1.499
C -0.745 -1.224 1.594
H -3.512 1.609 3.085
H -3.030 -0.009 2.330
H -1.907 2.775 1.732
H -1.382 1.472 -0.373
H 0.717 1.201 1.805
H 0.366 2.658 0.906
H 1.357 0.002 -0.208
H 2.840 2.668 0.183
H 3.701 -0.267 0.058
H 4.768 1.206 0.389
H 1.468 -0.373 -2.404
H 2.610 0.958 -2.681
H 1.079 0.893 -3.574
H 0.366 3.022 -2.835
H 0.312 3.413 -1.119
H 1.875 3.275 -1.950
H -1.893 -0.440 -1.479
H -1.981 -2.899 -1.643
H -2.055 -5.136 0.920
H -1.529 -5.063 -0.760
H -0.340 -5.184 0.537
H -0.466 -3.210 2.340
H -0.398 -0.763 2.510

Harmonic vibrations (cm^-1): 15, 29, 32, 42, 55, 76, 86, 108, 129, 165, 190, 230, 242, 251, 271, 309, 314, 336, 361, 386, 411, 415, 428, 443, 485, 532, 585, 598, 648, 651, 702, 720, 748, 801, 828, 839, 854, 935, 940, 944, 956, 960, 984, 987, 1007, 1018, 1026, 1029, 1041, 1065, 1068, 1080, 1100, 1113, 1123, 1130, 1147, 1178, 1191, 1203, 1232, 1242, 1263, 1264, 1304, 1311, 1323, 1325, 1332, 1341, 1374, 1392, 1403, 1417, 1440, 1447, 1452, 1462, 1468, 1487, 1494, 1495, 1503, 1504, 1511, 1525, 1555, 1622, 1665, 1686, 1687, 2958, 2962, 3028, 3034, 3038, 3043, 3068, 3074, 3077, 3103, 3114, 3121, 3125, 3127, 3133, 3143, 3150, 3162, 3166, 3181, 3185, 3228, 3238
Zero-point energy: 220.9 kcal/mol
Entropy at 298.15 K (vibrations below 60 cm^-1 counted as 60): 585.1 J/(mol K)
Rotational constants (GHz): 0.594, 0.319, 0.266